Geometry, calculated (isolated molecules, Å, at the energy minimum)

27
C8H16FNO
H 1.9120 -1.0343 2.5124
H -0.0902 1.3991 -1.1332
C -0.6337 -0.0411 0.4051
H -1.3127 0.0362 1.2614
C 0.9622 1.3588 1.6898
C -1.8810 0.3497 -1.6349
O -1.9460 0.9618 -2.8953
H 0.9111 2.1856 0.9812
F -0.1210 -0.9581 -2.5121
H -1.4686 1.9126 -0.1587
H 2.8526 -0.1605 0.3926
H -0.4592 -2.1186 -0.0934
C 0.7918 0.0135 0.9866
H 0.1869 1.5082 2.4435
N -0.9566 -1.2768 -0.3231
C 0.9405 -1.1023 2.0222
H 1.9301 1.4052 2.1895
C -1.2739 -1.0453 -1.6564
H -1.1040 0.7922 -3.3287
H -1.8767 -1.8273 -2.1088
C -0.9836 1.0531 -0.6131
H -2.9037 0.2765 -1.2673
C 1.8701 -0.1506 -0.0809
H 1.8590 0.6661 -0.8015
H 1.7487 -1.0804 -0.6344
H 0.1675 -1.0301 2.7888
H 0.8785 -2.0930 1.5685
SMILES: CC(C)(C)[C@H]1C[C@@H](O)[C@@H](F)N1

23
C9H7ClN2O4
C -0.4028 -0.6884 1.2663
H 0.9843 5.8237 -1.3074
C 0.0768 -1.9857 -0.7181
H 0.6263 0.3605 -1.8731
H -0.1850 -4.1224 -0.5201
O 0.2779 4.1246 0.4396
C -0.6332 -3.0629 1.2800
O -1.3249 -4.1865 3.1690
Cl -0.2413 4.8397 -3.0602
H -0.4614 0.2716 1.7573
C -0.7208 -1.8487 1.9499
N 0.2871 1.5966 -0.2593
C 0.9599 4.8359 -1.7502
C -0.2393 -3.1572 -0.0431
C 0.3375 0.4551 -0.8297
O 0.6581 2.5829 -1.1942
H 1.9215 4.5800 -2.1849
N -0.9716 -4.2958 2.0049
H -1.0328 -1.8314 2.9818
C -0.0026 -0.7513 -0.0736
C 0.5784 3.8430 -0.6785
H 0.3871 -2.0317 -1.7531
O -0.8790 -5.3516 1.3970
SMILES: O=C(CCl)O/N=C/c1ccc([N+](=O)[O-])cc1

23
C9H7ClN2O4
C 0.7448 -3.8754 -2.1477
H 1.5228 -1.4559 1.4094
O -0.9252 4.5962 2.5511
C -1.0229 2.0992 0.0347
H -0.7563 0.3497 -1.1548
O 0.0862 -1.6270 -1.4370
H 0.3218 2.6424 3.1053
C -0.5151 0.8343 -0.2257
C 0.1007 2.1237 2.1865
C -0.7065 2.7200 1.2317
C 0.0096 -2.5825 -2.4255
H 1.8029 -3.6777 -2.0111
H -1.6552 2.6054 -0.6771
Cl 0.5381 -5.0112 -3.4787
C 0.9095 -1.1308 0.5766
H 1.2346 0.3766 2.6483
N -1.2440 4.0625 1.4994
O -1.9726 4.5567 0.6537
N 0.8714 -2.0233 -0.3417
H 0.3690 -4.3259 -1.2349
O -0.6210 -2.3170 -3.3978
C 0.6014 0.8610 1.9177
C 0.3059 0.1993 0.7174
SMILES: O=C(CCl)O/N=C\c1ccc([N+](=O)[O-])cc1

31
C9H10ClF3N6O2
N -0.3403 0.6028 0.6169
H -0.6309 -2.0287 0.8438
C -0.6660 -1.1052 -1.0580
C -0.5048 -2.5000 -3.0132
H -0.3821 -3.2036 -0.4489
O -0.3515 -1.2899 -2.4319
H -2.2083 3.8026 1.0578
C -0.1517 -2.1954 -0.1202
C -2.1200 3.7651 3.2274
F -0.5141 -2.3141 -4.3182
N -0.6719 2.2540 4.1765
H 2.8275 0.6505 -1.5791
N -0.4618 1.8377 0.6224
H -2.8345 4.5518 3.4208
N 1.2820 -1.9588 -0.0380
F -1.6196 -3.1235 -2.6560
C 0.1850 0.0937 -0.6382
C -0.8816 2.3254 1.8967
H 0.2324 0.8664 -1.4040
N -1.5707 3.2112 4.3147
C -1.7908 3.3624 1.9502
N -0.3222 1.7989 2.9848
H 1.7905 -2.5650 -0.6635
H 2.1117 -0.7461 -2.4089
H 3.4482 -0.9687 -1.2560
Cl -2.4114 -0.8064 -0.8851
F 0.5150 -3.3209 -2.7266
C 2.5486 -0.3957 -1.4774
O 2.1984 0.0863 0.7660
H 1.7125 -0.1335 1.5678
C 1.5826 -0.5532 -0.3226
SMILES: C[C@]1(O)NC[C@](Cl)(OC(F)(F)F)[C@H]1/N=N/c1ccnnn1

31
C9H10ClF3N6O2
N -0.4247 3.6438 0.4223
C -0.5777 -2.5421 -0.4195
O 0.9275 -1.8358 1.2695
H -0.9665 1.1684 -2.4255
Cl 2.0751 -2.8195 -0.9068
C 0.6310 -0.5316 -0.8429
H -1.3702 2.9599 3.9875
H 1.5700 -0.1173 -1.1994
C -1.0852 3.0878 2.9533
C 2.0683 -1.3654 1.8254
C -0.2139 2.4264 0.9110
N -0.8878 -2.1851 -1.7903
H -1.9671 -0.1165 -3.1569
H -2.0628 0.2120 -1.4233
H -1.3004 -2.0996 0.2686
F 2.6451 -0.4103 1.1006
C 0.7690 -1.8883 -0.1314
F 1.7497 -0.8566 3.0085
H 0.4712 -0.1843 -3.7106
N -0.0265 0.3812 0.0836
N -1.3106 4.3061 2.4455
H -0.5583 -3.6177 -0.2733
O 0.4719 -1.0141 -3.2286
F 2.9611 -2.3236 2.0209
H -0.3425 1.0785 2.5942
N -0.9898 4.5615 1.1916
C -1.3932 0.1743 -2.2797
C -0.3115 -0.8645 -2.0661
N 0.4255 1.5372 -0.0073
C -0.5305 2.0689 2.2088
H -0.4463 -2.8338 -2.4295
SMILES: C[C@]1(O)NC[C@](Cl)(OC(F)(F)F)[C@@H]1/N=N/c1ccnnn1

28
C10H16O2
H -2.7119 0.7397 0.2823
H -2.8190 3.2141 0.5948
C -0.5360 0.6301 -0.0053
H -0.6953 -0.4766 1.8648
C -1.8783 1.3166 -0.1013
C 0.7771 -1.3292 -1.0885
H 1.4898 0.0095 2.8386
O 2.1756 0.4603 1.0102
C -1.9605 2.8026 0.0867
H -3.1711 2.2029 -1.6846
H -1.0332 3.3311 0.2572
H -0.9912 -0.3865 -1.8154
H 1.5572 -0.5988 -1.3109
C -0.1889 0.4054 1.4654
H -1.2483 -1.3675 -0.3832
C -0.5650 -0.6515 -0.8461
H 0.7125 -1.9798 -1.9672
O 0.5566 -2.5452 0.9595
C 1.2693 -2.2147 0.0340
H -0.5416 1.2549 2.0633
H 0.2151 1.3047 -0.4298
C -2.1716 2.1975 -1.2783
H 2.8959 -3.4600 0.6480
C 2.7015 -2.6635 -0.0635
H -1.3832 2.3268 -2.0062
C 1.2686 0.2742 1.7896
H 3.3386 -1.8066 0.1615
H 2.9372 -2.9907 -1.0758
SMILES: CC(=O)CC[C@H](CC=O)C1CC1